Calculated electron affinities of radicals (isolated molecules, 298.15 K, machine-learned potential, ±2 kJ/mol)

radical: anion, electron affinity (kJ/mol)
[CH2]C(=O)N1CCC(C(F)(F)F)CC1=O: [CH2-]C(=O)N1CCC(C(F)(F)F)CC1=O, 212
CC(=O)N1CCC(C(F)(F)F)[CH]C1=O: CC(=O)N1CCC(C(F)(F)F)[CH-]C1=O, 244